Computed enthalpies of homolysis of CC(=O)NCC(=O)Nc1cccc(C=O)c1 (isolated molecules, 298.15 K, some bonds left out, ±3 kJ/mol)

bond,radicals formed,enthalpy of homolysis (kJ/mol)
C-C,[CH3] + O=[C]NCC(=O)Nc1cccc(C=O)c1,383.3
C-N,C[C]=O + [NH]CC(=O)Nc1cccc(C=O)c1,403.0
C-N,CC([NH])=O + [CH2]C(=O)Nc1cccc(C=O)c1,397.1
C-C,[CH2]NC(C)=O + O=[C]Nc1cccc(C=O)c1,352.7
C-N,CC(=O)NC[C]=O + [NH]c1cccc(C=O)c1,370.7
C-N,CC(=O)NCC([NH])=O + O=Cc1c[c]ccc1,474.7
C-C,CC(=O)NCC(=O)Nc1c[c]ccc1 + [CH]=O,415.2
C-H,[CH2]C(=O)NCC(=O)Nc1cccc(C=O)c1 + [H],412.2
N-H,CC(=O)[N]CC(=O)Nc1cccc(C=O)c1 + [H],455.8
C-H,CC(=O)N[CH]C(=O)Nc1cccc(C=O)c1 + [H],367.6
N-H,CC(=O)NCC(=O)[N]c1cccc(C=O)c1 + [H],421.1
C-H,CC(=O)NCC(=O)Nc1[c]ccc(C=O)c1 + [H],474.6
C-H,CC(=O)NCC(=O)Nc1c[c]cc(C=O)c1 + [H],472.1
C-H,CC(=O)NCC(=O)Nc1cccc([C]=O)c1 + [H],381.4
C-H,CC(=O)NCC(=O)Nc1[c]c(C=O)ccc1 + [H],476.4